# Vibrations, computed (isolated molecules, harmonic)

## O[C@@H]1C=C[C@H](c2ccc(F)cc2)C=C1, C12H11FO

Frequencies (harmonic, cm-1): 14, 36, 79, 136, 199, 266, 275, 281, 345, 388, 416, 422, 473, 483, 550, 551, 580, 617, 645, 733, 734, 752, 822, 829, 850, 870, 898, 928, 954, 967, 974, 1000, 1006, 1030, 1035, 1064, 1110, 1119, 1176, 1181, 1212, 1219, 1247, 1258, 1265, 1319, 1339, 1346, 1371, 1409, 1414, 1442, 1452, 1549, 1644, 1658, 1681, 1725, 3005, 3044, 3159, 3160, 3179, 3182, 3182, 3184, 3215, 3216, 3814
Zero-point energy: 524.4 kJ/mol
Entropy at 298.15 K (vibrations below 60 cm^-1 counted as 60): 447.0 J/(mol K)
Rotational constants (GHz): 1.828, 0.335, 0.317

## N#CCC(=O)NCN, C4H7N3O

Frequencies (harmonic, cm-1): 46, 96, 116, 132, 249, 345, 358, 387, 451, 476, 524, 631, 684, 828, 864, 953, 958, 990, 1051, 1144, 1231, 1256, 1296, 1309, 1407, 1417, 1454, 1492, 1561, 1670, 1747, 2297, 3085, 3089, 3134, 3144, 3519, 3609, 3627
Zero-point energy: 314.8 kJ/mol
Entropy at 298.15 K (vibrations below 60 cm^-1 counted as 60): 383.6 J/(mol K)
Rotational constants (GHz): 3.798, 1.251, 1.008

## CN(C)/C=C(\O)Cc1ccc([N+](=O)[O-])cc1, C11H14N2O3

Frequencies (harmonic, cm-1): 25, 30, 36, 56, 69, 113, 122, 179, 228, 250, 265, 277, 299, 353, 385, 412, 414, 419, 441, 500, 529, 592, 616, 641, 665, 712, 725, 768, 795, 827, 852, 868, 883, 916, 933, 954, 985, 996, 1037, 1060, 1080, 1119, 1123, 1134, 1174, 1197, 1197, 1207, 1232, 1235, 1306, 1322, 1333, 1347, 1365, 1387, 1420, 1441, 1447, 1470, 1486, 1492, 1503, 1507, 1519, 1537, 1585, 1652, 1656, 1739, 2969, 2972, 3041, 3082, 3083, 3084, 3132, 3134, 3137, 3187, 3188, 3234, 3235, 3622
Zero-point energy: 637.3 kJ/mol
Entropy at 298.15 K (vibrations below 60 cm^-1 counted as 60): 526.5 J/(mol K)
Rotational constants (GHz): 0.990, 0.237, 0.220